Conformers (computed, isolated molecules, atoms numbered as in the SMILES, hydrogens last, ±0.004 eV):

**O=C(N[C@@H](CO)[C@H]1CN[C@H](SCc2conn2)C1)c1ccccc1**

| conformer | shape | energy above the lowest (eV) |
| --- | --- | --- |
| 1 | O1-C2-N3-C4 -1°; C2-N3-C4-C5 77°; N3-C4-C5-O6 65°; C4-C5-O6-H29 -157°; N3-C4-C7-C8 -50°; hydrogen bond N3-H···N9 2.00 Å | 0.000 |
| 2 | O1-C2-N3-C4 5°; C2-N3-C4-C5 125°; N3-C4-C5-O6 48°; C4-C5-O6-H29 -167°; N3-C4-C7-C8 -73° | 0.066 |
| 3 | O1-C2-N3-C4 -5°; C2-N3-C4-C5 60°; N3-C4-C5-O6 -97°; C4-C5-O6-H29 57°; N3-C4-C7-C8 175°; hydrogen bond O6-H···O1 1.91 Å | 0.080 |
| 4 | O1-C2-N3-C4 0°; C2-N3-C4-C5 123°; N3-C4-C5-O6 57°; C4-C5-O6-H29 -169°; N3-C4-C7-C8 -60° | 0.080 |
| 5 | O1-C2-N3-C4 9°; C2-N3-C4-C5 88°; N3-C4-C5-O6 64°; C4-C5-O6-H29 178°; N3-C4-C7-C8 61° | 0.129 |

**O=C(N[C@@H](CO)CCO)c1c(C(F)F)cc2c(c1O)CCNC2**

| conformer | shape | energy above the lowest (eV) |
| --- | --- | --- |
| 1 | O1-C2-N3-C4 -6°; C2-N3-C4-C5 145°; N3-C4-C5-O6 -178°; C4-C5-O6-H28 67°; N3-C4-C7-C8 63°; hydrogen bond O9-H···O1 1.99 Å; hydrogen bond O19-H···O1 1.67 Å | 0.000 |
| 2 | O1-C2-N3-C4 5°; C2-N3-C4-C5 135°; N3-C4-C5-O6 -63°; C4-C5-O6-H28 61°; N3-C4-C7-C8 87°; hydrogen bond O9-H···O1 1.94 Å; hydrogen bond O19-H···O1 1.65 Å | 0.023 |
| 3 | O1-C2-N3-C4 -1°; C2-N3-C4-C5 83°; N3-C4-C5-O6 177°; C4-C5-O6-H28 -79°; N3-C4-C7-C8 -71°; hydrogen bond O6-H···O9 2.03 Å; hydrogen bond O19-H···O1 1.69 Å | 0.073 |
| 4 | O1-C2-N3-C4 6°; C2-N3-C4-C5 152°; N3-C4-C5-O6 -165°; C4-C5-O6-H28 -70°; N3-C4-C7-C8 174°; hydrogen bond O6-H···O9 1.83 Å; hydrogen bond O19-H···O1 1.64 Å | 0.095 |
| 5 | O1-C2-N3-C4 10°; C2-N3-C4-C5 134°; N3-C4-C5-O6 -56°; C4-C5-O6-H28 -71°; N3-C4-C7-C8 177°; hydrogen bond O19-H···O1 1.69 Å | 0.112 |

**O=C(N[C@@H](Cc1nnsn1)n1ncnn1)c1ccccc1**

| conformer | shape | energy above the lowest (eV) |
| --- | --- | --- |
| 1 | O1-C2-N3-C4 -10°; C2-N3-C4-C5 163°; N3-C4-C5-C6 65°; C4-C5-C6-N7 -65°; N3-C4-N11-N12 150°; hydrogen bond N3-H···N7 2.15 Å | 0.000 |
| 2 | O1-C2-N3-C4 -7°; C2-N3-C4-C5 162°; N3-C4-C5-C6 63°; C4-C5-C6-N7 -63°; N3-C4-N11-N12 -44°; hydrogen bond N3-H···N7 2.15 Å | 0.001 |
| 3 | O1-C2-N3-C4 -7°; C2-N3-C4-C5 163°; N3-C4-C5-C6 64°; C4-C5-C6-N7 111°; N3-C4-N11-N12 153°; hydrogen bond N3-H···N10 2.22 Å | 0.032 |
| 4 | O1-C2-N3-C4 0°; C2-N3-C4-C5 155°; N3-C4-C5-C6 -54°; C4-C5-C6-N7 89°; N3-C4-N11-N12 -52° | 0.064 |
| 5 | O1-C2-N3-C4 -6°; C2-N3-C4-C5 160°; N3-C4-C5-C6 -58°; C4-C5-C6-N7 -73°; N3-C4-N11-N12 147° | 0.108 |

**O=C(N/C(Cl)=C/c1ccccc1)Nc1cccc(CCO)c1**

| conformer | shape | energy above the lowest (eV) |
| --- | --- | --- |
| 1 | O1-C2-N3-C4 -166°; C2-N3-C4-Cl5 108°; C4-C6-C7-C8 156°; O1-C2-N13-C14 0°; C2-N13-C14-C15 -3° | 0.000 |
| 2 | O1-C2-N3-C4 -6°; C2-N3-C4-Cl5 -173°; C4-C6-C7-C8 40°; O1-C2-N13-C14 -177°; C2-N13-C14-C15 128° | 0.071 |
| 3 | O1-C2-N3-C4 3°; C2-N3-C4-Cl5 177°; C4-C6-C7-C8 38°; O1-C2-N13-C14 176°; C2-N13-C14-C15 55° | 0.075 |
| 4 | O1-C2-N3-C4 0°; C2-N3-C4-Cl5 178°; C4-C6-C7-C8 142°; O1-C2-N13-C14 2°; C2-N13-C14-C15 -9° | 0.081 |
| 5 | O1-C2-N3-C4 2°; C2-N3-C4-Cl5 -177°; C4-C6-C7-C8 -39°; O1-C2-N13-C14 -1°; C2-N13-C14-C15 20° | 0.153 |

**O=C(N/C(Cl)=C\c1ccccc1)Nc1cccc(CCO)c1**

| conformer | shape | energy above the lowest (eV) |
| --- | --- | --- |
| 1 | O1-C2-N3-C4 -179°; C2-N3-C4-Cl5 -127°; C4-C6-C7-C8 25°; O1-C2-N13-C14 15°; C2-N13-C14-C15 -14° | 0.000 |
| 2 | O1-C2-N3-C4 177°; C2-N3-C4-Cl5 -124°; C4-C6-C7-C8 24°; O1-C2-N13-C14 15°; C2-N13-C14-C15 156° | 0.080 |
| 3 | O1-C2-N3-C4 164°; C2-N3-C4-Cl5 140°; C4-C6-C7-C8 153°; O1-C2-N13-C14 -29°; C2-N13-C14-C15 -166° | 0.136 |
| 4 | O1-C2-N3-C4 157°; C2-N3-C4-Cl5 143°; C4-C6-C7-C8 140°; O1-C2-N13-C14 -26°; C2-N13-C14-C15 -175° | 0.141 |
| 5 | O1-C2-N3-C4 -6°; C2-N3-C4-Cl5 -119°; C4-C6-C7-C8 -159°; O1-C2-N13-C14 2°; C2-N13-C14-C15 -179° | 0.255 |

**O=C(NC(F)(F)F)[C@@H]1O[C@@]1(F)C(=O)OC(F)(F)C[C@@H](O)/C=N/O**

| conformer | shape | energy above the lowest (eV) |
| --- | --- | --- |
| 1 | O1-C2-N3-C4 -6°; C2-N3-C4-F5 63°; O1-C2-C8-O9 174°; O9-C10-C12-O13 21°; C10-C12-O14-C15 -161°; hydrogen bond O20-H···N22 2.07 Å | 0.000 |
| 2 | O1-C2-N3-C4 -7°; C2-N3-C4-F5 62°; O1-C2-C8-O9 -179°; O9-C10-C12-O13 42°; C10-C12-O14-C15 167°; hydrogen bond O20-H···N22 2.04 Å | 0.020 |
| 3 | O1-C2-N3-C4 -5°; C2-N3-C4-F5 62°; O1-C2-C8-O9 -179°; O9-C10-C12-O13 39°; C10-C12-O14-C15 170° | 0.076 |
| 4 | O1-C2-N3-C4 -3°; C2-N3-C4-F5 -60°; O1-C2-C8-O9 -179°; O9-C10-C12-O13 44°; C10-C12-O14-C15 -178°; hydrogen bond O20-H···N22 2.03 Å | 0.151 |
| 5 | O1-C2-N3-C4 -3°; C2-N3-C4-F5 62°; O1-C2-C8-O9 -178°; O9-C10-C12-O13 44°; C10-C12-O14-C15 -178° | 0.158 |